## Pretzel cut from silicon, H90Si53, heated, 1.5 ps at each temperature, computed

| temperature (K) | bonds left from before heating | pieces | outcome |
| --- | --- | --- | --- |
| 300 | 100% | 1 | holds its shape |
| 700 | 100% | 1 | holds its shape |
| 1100 | 100% | 1 | holds its shape |
| 1600 | 100% | 1 | bends but holds |
| 2200 | 97% | 1 | bends but holds |